Dissociation curves, computed (isolated molecules, molecules kept rigid in the shapes that they have in contact, zero with the same shapes far apart, ±0.4 kJ/mol)

**ammonium, [NH4+] and nitromethane, C[N+](=O)[O-], H···O**

distance (Å),energy (kJ/mol)
1.33,-63.3
1.53,-95.3
1.73,-102.2
1.93,-98.3
2.13,-90.2
2.43,-76.8
2.73,-64.7
3.23,-49.6
3.73,-39.2
4.73,-26.3
5.73,-18.8
7.73,-10.9

**2-pyridone, O=c1cccc[nH]1 and [SiH4], O···Si**

distance (Å),energy (kJ/mol)
2.59,-7.4
2.79,-13.7
2.99,-15.3
3.19,-14.4
3.39,-12.6
3.69,-9.5
3.99,-6.9
4.49,-3.9
4.99,-2.2
5.99,-0.8
6.99,-0.4
8.99,-0.1